Calculated bond strengths of C=CC(OC(=O)CC(C)=O)C1CCC1 (gas phase, 298.15 K, from a machine-learned potential, ±2 kJ/mol):

| bond | radicals formed | bond dissociation enthalpy (kJ/mol) |
| --- | --- | --- |
| C-C | C=C[CH]OC(=O)CC(C)=O + [CH]1CCC1 | 321.4 |
| C-O | C=C[CH]C1CCC1 + CC(=O)CC([O])=O | 324.1 |
| C-C | [CH2]C(=O)OC(C=C)C1CCC1 + C[C]=O (acetyl radical) | 330.6 |
| C-C | C=CC(OC(=O)C[C]=O)C1CCC1 + [CH3] (methyl radical) | 357.9 |
| C-H | C=C[C](OC(=O)CC(C)=O)C1CCC1 + [H] (hydrogen atom) | 359.0 |
| C-C | C=CC(O[C]=O)C1CCC1 + [CH2]C(C)=O | 359.3 |
| C-H | C=CC(OC(=O)[CH]C(C)=O)C1CCC1 + [H] (hydrogen atom) | 390.0 |
| C-H | [CH2]C(=O)CC(=O)OC(C=C)C1CCC1 + [H] (hydrogen atom) | 405.2 |
| C-H | C=CC(OC(=O)CC(C)=O)[C]1CCC1 + [H] (hydrogen atom) | 412.8 |
| C-C | [CH]=C (vinyl radical) + CC(=O)CC(=O)O[CH]C1CCC1 | 414.1 |
| C-H | C=CC(OC(=O)CC(C)=O)C1C[CH]C1 + [H] (hydrogen atom) | 417.9 |
| C-O | C=CC([O])C1CCC1 + CC(=O)C[C]=O | 420.5 |
| C-H | C=CC(OC(=O)CC(C)=O)C1[CH]CC1 + [H] (hydrogen atom) | 420.6 |
| C-H | C=[C]C(OC(=O)CC(C)=O)C1CCC1 + [H] (hydrogen atom) | 458.7 |
| C-H | [CH]=CC(OC(=O)CC(C)=O)C1CCC1 + [H] (hydrogen atom) | 468.1 |